## Conformers, computed (isolated molecules, atoms numbered as in the SMILES, hydrogens last, ±0.004 eV)

### C#C[C@H]1CCC[C@](COP(C)C)(C(=O)C2CCCCC2)S1

conformer: shape, ΔE (eV)
1: C6-C7-C8-O9 -159°; C7-C8-O9-P10 -94°; C8-O9-P10-C11 119°; C6-C7-C13-O14 -113°; C7-C13-C15-C16 128°; C2 on C3 equatorial; C8 on C7 equatorial; C13 on C7 axial; C13 on C15 equatorial, 0.000
2: C6-C7-C8-O9 -66°; C7-C8-O9-P10 -158°; C8-O9-P10-C11 -94°; C6-C7-C13-O14 3°; C7-C13-C15-C16 -117°, 0.089
3: C6-C7-C8-O9 -54°; C7-C8-O9-P10 162°; C8-O9-P10-C11 95°; C6-C7-C13-O14 -117°; C7-C13-C15-C16 109°; C2 on C3 equatorial; C8 on C7 equatorial; C13 on C7 axial; C13 on C15 equatorial, 0.095
4: C6-C7-C8-O9 48°; C7-C8-O9-P10 105°; C8-O9-P10-C11 132°; C6-C7-C13-O14 -113°; C7-C13-C15-C16 113°; C2 on C3 equatorial; C8 on C7 equatorial; C13 on C7 axial; C13 on C15 equatorial, 0.104
5: C6-C7-C8-O9 -86°; C7-C8-O9-P10 97°; C8-O9-P10-C11 134°; C6-C7-C13-O14 6°; C7-C13-C15-C16 -30°; C2 on C3 equatorial; C8 on C7 equatorial; C13 on C7 axial; C13 on C15 equatorial, 0.105

### C#C[C@H]1CCC[C@](Cl)(Cc2cncnn2)C1

1: C6-C7-C9-C10 -179°; C7-C9-C10-C11 -89°; C2 on C3 axial; Cl8 on C7 axial; C9 on C7 equatorial, 0.000
2: C6-C7-C9-C10 55°; C7-C9-C10-C11 89°; C2 on C3 axial; Cl8 on C7 axial; C9 on C7 equatorial, 0.006
3: C6-C7-C9-C10 -71°; C7-C9-C10-C11 -95°; C2 on C3 equatorial; Cl8 on C7 equatorial; C9 on C7 axial, 0.120
4: C6-C7-C9-C10 62°; C7-C9-C10-C11 -80°; C2 on C3 axial; Cl8 on C7 axial; C9 on C7 equatorial, 0.122
5: C6-C7-C9-C10 51°; C7-C9-C10-C11 89°, 0.132

### C#C[C@H]1CCC[C@@](Cl)(Cc2cncnn2)C1

1: C6-C7-C9-C10 -55°; C7-C9-C10-C11 -89°; C2 on C3 equatorial; Cl8 on C7 axial; C9 on C7 equatorial, 0.000
2: C6-C7-C9-C10 179°; C7-C9-C10-C11 90°; C2 on C3 equatorial; Cl8 on C7 axial; C9 on C7 equatorial, 0.010
3: C6-C7-C9-C10 68°; C7-C9-C10-C11 96°; C2 on C3 equatorial; Cl8 on C7 axial; C9 on C7 equatorial, 0.055
4: C6-C7-C9-C10 63°; C7-C9-C10-C11 90°; C2 on C3 equatorial; Cl8 on C7 axial; C9 on C7 equatorial, 0.056
5: C6-C7-C9-C10 58°; C7-C9-C10-C11 -96°; C2 on C3 equatorial; Cl8 on C7 axial; C9 on C7 equatorial, 0.069

### C#C[C@H]1CCC[C@H](F)[C@H](CCO)CC1

1: C7-C9-C10-C11 72°; C9-C10-C11-O12 -76°; C10-C11-O12-H29 70°, 0.000
2: C7-C9-C10-C11 61°; C9-C10-C11-O12 -84°; C10-C11-O12-H29 74°, 0.042
3: C7-C9-C10-C11 172°; C9-C10-C11-O12 -54°; C10-C11-O12-H29 -59°, 0.050
4: C7-C9-C10-C11 177°; C9-C10-C11-O12 -55°; C10-C11-O12-H29 -176°, 0.058
5: C7-C9-C10-C11 56°; C9-C10-C11-O12 -71°; C10-C11-O12-H29 -28°, 0.069

### C#C[C@H]1CCC[C@@H](F)[C@H](CCO)CC1

1: C7-C9-C10-C11 173°; C9-C10-C11-O12 -54°; C10-C11-O12-H29 -61°, 0.000
2: C7-C9-C10-C11 53°; C9-C10-C11-O12 57°; C10-C11-O12-H29 -78°, 0.022
3: C7-C9-C10-C11 69°; C9-C10-C11-O12 63°; C10-C11-O12-H29 -161°, 0.039
4: C7-C9-C10-C11 174°; C9-C10-C11-O12 -61°; C10-C11-O12-H29 66°, 0.046
5: C7-C9-C10-C11 161°; C9-C10-C11-O12 174°; C10-C11-O12-H29 178°, 0.046

### C#C[C@H]1CCC[C@@H](F)[C@@H](CCO)CC1

1: C7-C9-C10-C11 65°; C9-C10-C11-O12 -79°; C10-C11-O12-H29 74°, 0.000
2: C7-C9-C10-C11 -51°; C9-C10-C11-O12 -52°; C10-C11-O12-H29 -64°, 0.028
3: C7-C9-C10-C11 -167°; C9-C10-C11-O12 54°; C10-C11-O12-H29 178°, 0.029
4: C7-C9-C10-C11 -163°; C9-C10-C11-O12 56°; C10-C11-O12-H29 66°, 0.046
5: C7-C9-C10-C11 70°; C9-C10-C11-O12 -82°; C10-C11-O12-H29 69°, 0.049